## Computed bonds broken and formed (gas phase, 298.15 K, bond dissociation enthalpies in kJ/mol, machine-learned potential, ±2 kJ/mol)

O=Cc1cccc(CCO)c1 + Cl → O=CCl + OCCc1ccccc1
Broken: C-C in O=Cc1cccc(CCO)c1 414, Cl-H in Cl 431
Formed: C-Cl in O=CCl 347, C-H in OCCc1ccccc1 471
ΔH = 845 - 818 = 27 kJ/mol

O=NOc1cccc(CF)c1 + CCl → CF + O=NOc1cccc(CCl)c1
Broken: F-C in O=NOc1cccc(CF)c1 414, C-Cl in CCl 350
Formed: F-C in CF 461, C-Cl in O=NOc1cccc(CCl)c1 298
ΔH = 764 - 759 = 5 kJ/mol

O=[N+]([O-])Cc1cccc([N+](=O)[O-])c1 + O → O=[N+]([O-])c1cccc(O)c1 + C[N+](=O)[O-]
Broken: C-C in O=[N+]([O-])Cc1cccc([N+](=O)[O-])c1 426, O-H in O 496
Formed: C-O in O=[N+]([O-])c1cccc(O)c1 469, C-H in C[N+](=O)[O-] 423
ΔH = 922 - 892 = 30 kJ/mol